Computed reaction thermochemistry (gas phase, 298.15 K, ±2 kJ/mol)

reaction: heat of reaction (kJ/mol)
- OOC1CC(F)CO1 + [H][H] → OC1CC(F)CO1 + O: -316
- OOC1CC(F)CO1 + ClCl → OOC1CC(F)(Cl)CO1 + Cl: -121
- OOC1CC(F)CO1 + ClCl → OOC1(Cl)CC(F)CO1 + Cl: -119
- OOC1CC(F)CO1 → O=C1CC(F)CO1 + O: -296